Calculated bond dissociation enthalpies (isolated molecules, 298.15 K, ±1.8 kJ/mol)

O=CCCCCl

bond	radicals formed	bond dissociation enthalpy (kJ/mol)
C-H	O=CC[CH]CCl + [H] (hydrogen atom)	415.2
C-H	O=CCC[CH]Cl + [H] (hydrogen atom)	409.8
C-H	O=C[CH]CCCl + [H] (hydrogen atom)	384.2
C-H	O=[C]CCCCl + [H] (hydrogen atom)	375.7
C-C	[CH2]CC=O + [CH2]Cl	373.3
C-Cl	[CH2]CCC=O + [Cl] (chlorine atom)	358.6
C-C	[CH]=O (formyl radical) + [CH2]CCCl	354.3
C-C	[CH2]C=O + [CH2]CCl	348.7

C#CCC(C)CC=O

bond	radicals formed	bond dissociation enthalpy (kJ/mol)
C-H	[C]#CCC(C)CC=O + [H] (hydrogen atom)	556.3
C-C	[C]#C + [CH2]C(C)CC=O	528.6
C-H	C#CCC([CH2])CC=O + [H] (hydrogen atom)	427.8
C-H	C#CC[C](C)CC=O + [H] (hydrogen atom)	409.1
C-H	C#CCC(C)[CH]C=O + [H] (hydrogen atom)	385.5
C-C	C#CC[CH]CC=O + [CH3] (methyl radical)	377.3
C-H	C#C[CH]C(C)CC=O + [H] (hydrogen atom)	376.6
C-H	C#CCC(C)C[C]=O + [H] (hydrogen atom)	374.1
C-C	C#CCC([CH2])C + [CH]=O (formyl radical)	353.5
C-C	C#CC[CH]C + [CH2]C=O	347.7
C-C	C#C[CH2] + C[CH]CC=O	327.3